Calculated geometry (gas phase, Å, at the energy minimum)

33
C14H18S
C -1.041 0.430 -0.265
H -2.066 -4.232 2.945
C 2.447 4.281 -4.485
H 3.057 4.800 -5.208
H 0.321 -3.505 3.248
H 3.022 0.964 -2.269
C 1.868 2.593 -2.972
H 0.366 -0.957 0.661
C 2.027 1.384 -2.188
H -2.672 -1.404 3.943
C -1.541 -1.174 1.510
H -3.232 -3.147 2.182
C 1.152 0.725 -1.394
H 0.856 -1.900 2.750
H -0.687 1.819 -1.770
S 0.521 3.675 -2.921
C -2.184 -3.450 2.193
C 2.815 3.069 -3.853
C 0.179 -2.719 2.506
H -1.002 -0.873 4.167
H 3.745 2.550 -4.030
H 1.540 -0.154 -0.896
H 0.698 5.616 -4.380
C -0.237 1.045 -1.163
H -1.489 -2.502 4.658
H -2.567 -0.812 1.490
C 1.223 4.727 -4.073
C -0.662 -0.620 0.659
H 0.462 -3.122 1.533
C -1.274 -2.260 2.515
H -1.941 -3.871 1.217
C -1.630 -1.725 3.906
H -2.076 0.749 -0.215

Structure: CC(C)(C)/C=C/C=C\C=C/c1cccs1

24
C10H13N
C 1.320 3.267 0.641
C -0.544 -0.851 -0.840
H 0.470 -2.666 -0.487
H -1.316 -0.355 -1.421
N 0.959 -5.622 -1.039
C 0.161 -0.051 0.135
C -0.096 1.249 0.346
C 0.607 2.113 1.344
H 1.840 3.895 1.365
H -0.874 1.731 -0.244
H 2.047 2.901 -0.083
H -1.400 -4.752 -3.051
C -0.822 -4.234 -2.302
H 0.124 3.278 3.106
C -0.385 2.649 2.375
H -0.882 1.838 2.904
H -1.150 3.255 1.886
H -1.785 -2.409 -2.611
H 1.352 1.501 1.858
H 0.933 -0.545 0.715
C 0.160 -5.002 -1.606
C -0.297 -2.159 -1.061
H 0.599 3.893 0.111
C -1.022 -2.926 -2.041

Structure: CC(C)/C=C/C=C/C=C\C#N

35
C13H22
H 4.238 -1.188 -2.331
C 0.886 0.246 -0.031
C -4.065 2.344 2.507
H 3.028 -4.250 -0.635
H 0.864 -3.099 -0.834
H 2.619 -1.396 -3.010
H -4.117 3.966 0.260
H 2.712 -3.816 -2.318
C -2.206 2.099 0.874
H 3.388 -0.760 0.652
C 0.530 -1.134 -0.299
H -0.513 -1.394 -0.164
C 3.624 -1.758 0.289
C 2.831 -2.114 -0.973
H -4.183 2.675 -0.941
H 4.695 -1.800 0.080
H -3.754 3.361 2.751
H -3.584 1.666 3.211
C -1.411 1.080 0.513
H 4.315 -3.555 -1.625
H -5.144 2.280 2.647
C -3.687 2.003 1.066
H 0.420 2.211 0.506
H -3.988 0.973 0.859
H -1.864 0.109 0.346
C 3.246 -3.519 -1.415
H 1.925 0.527 -0.127
C -4.414 2.930 0.092
H -1.761 3.078 1.043
C 3.171 -1.139 -2.106
H 3.405 -2.464 1.089
C 1.341 -2.134 -0.694
C 0.020 1.218 0.333
H -5.493 2.864 0.232
H 2.926 -0.111 -1.848

Structure: CC(C)/C=C/C=C\C=C/C(C)(C)C

32
C12H20
H 4.754 -1.969 2.218
H 3.017 -3.750 2.876
H -3.044 3.124 -4.544
H -4.751 1.994 -2.219
H 0.770 0.078 2.220
C 2.110 -1.446 1.694
H -1.505 3.233 -3.680
H 4.429 -0.269 2.562
H -0.773 -0.078 -2.215
H -4.764 1.404 -3.881
H -4.446 0.287 -2.546
H 2.318 -0.898 3.720
H 2.464 -2.098 0.898
H -0.847 1.090 0.666
H -2.468 2.099 -0.897
H 1.519 -3.256 3.667
C -0.495 0.440 -0.129
H -2.998 3.750 -2.896
H -2.329 0.884 -3.713
C -2.781 1.601 -3.023
C 1.126 -0.574 1.428
H 0.844 -1.088 -0.661
C -1.129 0.575 -1.423
H 4.758 -1.395 3.886
C 2.778 -1.605 3.024
C -2.113 1.446 -1.692
C 0.492 -0.438 0.134
C -4.275 1.298 -2.912
C -2.565 3.010 -3.571
H 3.059 -3.141 4.530
C 4.269 -1.285 2.918
C 2.577 -3.021 3.560

Structure: CC(C)/C=C/C=C/C=C/C(C)C

32
C12H20
H 1.727 -2.712 -0.164
H 0.225 -3.716 2.321
H 3.188 -2.823 1.847
C 1.542 -3.481 0.588
C -0.545 1.451 -0.372
C -0.190 -1.846 1.500
C -0.640 4.997 -0.571
H -0.939 -1.667 2.264
H 0.197 1.308 -1.153
H -0.522 5.824 -1.271
H -0.313 3.453 -2.024
H 0.181 -4.585 -0.698
H 0.894 -5.546 0.600
H -2.706 3.096 -2.604
H -1.454 0.511 1.358
C 2.843 -3.729 1.351
C -1.242 2.597 -0.335
H 1.867 -5.110 -0.806
H 3.627 -4.073 0.676
H 2.695 -4.497 2.112
H -3.187 4.242 -1.351
C 0.474 -3.014 1.530
C -2.392 3.981 -2.051
H 0.306 4.842 -0.055
C -0.713 0.371 0.576
C 1.093 -4.755 -0.126
H 0.728 -0.903 -0.246
H -1.982 2.734 0.450
H -1.387 5.288 0.170
C -0.009 -0.777 0.539
C -1.085 3.730 -1.301
H -2.281 4.807 -2.754

Structure: CC(C)\C=C/C=C/C=C/C(C)C

33
C13H20
H -0.230 1.396 0.318
C 5.409 -0.552 1.507
H 3.273 -1.136 4.172
H -5.780 0.008 -3.403
H 5.553 -1.587 1.191
H -3.554 0.862 -4.200
C -4.970 0.570 -1.451
C -2.377 0.735 -1.176
C 2.939 -0.819 1.466
C -1.351 -0.060 -0.834
H 3.983 0.636 2.580
H -3.680 2.216 -3.060
H 1.922 1.015 1.466
C 1.921 -0.016 1.123
H -6.129 1.706 -3.034
H 2.931 -1.851 1.119
H 5.033 -0.962 4.187
C 4.177 -1.253 3.577
C -0.228 0.367 -0.027
H 0.797 -1.466 -0.034
C 0.798 -0.436 0.312
C 4.112 -0.414 2.302
C -3.935 1.170 -3.229
C -3.539 0.315 -1.996
H -4.981 1.462 -0.824
H -5.461 -0.244 -0.923
C -5.416 0.898 -2.892
H -1.346 -1.091 -1.175
H 6.268 -0.265 2.114
H 5.392 0.072 0.615
H 4.285 -2.311 3.331
H -2.377 1.767 -0.832
H -3.436 -0.731 -2.289

Structure: CC(C)/C=C/C=C/C=C/C1CCC1